Effects of one substituent, calculated (isolated molecules, 298.15 K, ±0.6 kcal/mol)

**Bond dissociation enthalpy**

| substituent | molecule | product | bond dissociation enthalpy (kcal/mol) |
| --- | --- | --- | --- |
| hydroxymethyl | N#Cc1cccc(NC(=O)CCO)c1 | N#Cc1c[c]ccc1 + [NH]C(=O)CCO | 111.3 |
| trifluoromethyl | N#Cc1cccc(NC(=O)CC(F)(F)F)c1 | N#Cc1c[c]ccc1 + [NH]C(=O)CC(F)(F)F | 111.4 |
| acetoxy | CC(=O)OCC(=O)Nc1cccc(C#N)c1 | CC(=O)OCC([NH])=O + N#Cc1c[c]ccc1 | 112.1 |
| mercapto | N#Cc1cccc(NC(=O)CS)c1 | N#Cc1c[c]ccc1 + [NH]C(=O)CS | 112.4 |
| vinyl | C=CCC(=O)Nc1cccc(C#N)c1 | C=CCC([NH])=O + N#Cc1c[c]ccc1 | 112.5 |
| cyano | N#CCC(=O)Nc1cccc(C#N)c1 | N#CCC([NH])=O + N#Cc1c[c]ccc1 | 113.0 |
| formyl | N#Cc1cccc(NC(=O)CC=O)c1 | N#Cc1c[c]ccc1 + [NH]C(=O)CC=O | 113.1 |
| aminomethyl | N#Cc1cccc(NC(=O)CCN)c1 | N#Cc1c[c]ccc1 + [NH]C(=O)CCN | 113.4 |
| ethynyl | C#CCC(=O)Nc1cccc(C#N)c1 | C#CCC([NH])=O + N#Cc1c[c]ccc1 | 113.5 |
| carbamoyl | N#Cc1cccc(NC(=O)CC(N)=O)c1 | N#Cc1c[c]ccc1 + [NH]C(=O)CC(N)=O | 113.7 |
| fluoro | N#Cc1cccc(NC(=O)CF)c1 | N#Cc1c[c]ccc1 + [NH]C(=O)CF | 114.6 |
| dimethylamino | CN(C)CC(=O)Nc1cccc(C#N)c1 | CN(C)CC([NH])=O + N#Cc1c[c]ccc1 | 115.6 |

| substituent | molecule | product | bond dissociation enthalpy (kcal/mol) |
| --- | --- | --- | --- |
| acetamido | C=Cc1cccc(C(=O)NCNC(C)=O)c1 | C=Cc1[c]ccc(C(=O)NCNC(C)=O)c1 + [H] | 112.3 |
| isopropyl | C=Cc1cccc(C(=O)NCC(C)C)c1 | C=Cc1[c]ccc(C(=O)NCC(C)C)c1 + [H] | 112.3 |
| tert-butyl | C=Cc1cccc(C(=O)NCC(C)(C)C)c1 | C=Cc1[c]ccc(C(=O)NCC(C)(C)C)c1 + [H] | 112.4 |
| phenyl | C=Cc1cccc(C(=O)NCc2ccccc2)c1 | C=Cc1[c]ccc(C(=O)NCc2ccccc2)c1 + [H] | 112.4 |
| cyclopropyl | C=Cc1cccc(C(=O)NCC2CC2)c1 | C=Cc1[c]ccc(C(=O)NCC2CC2)c1 + [H] | 112.4 |
| amino | C=Cc1cccc(C(=O)NCN)c1 | C=Cc1[c]ccc(C(=O)NCN)c1 + [H] | 112.4 |
| acetyl | C=Cc1cccc(C(=O)NCC(C)=O)c1 | C=Cc1[c]ccc(C(=O)NCC(C)=O)c1 + [H] | 112.4 |
| methoxy | C=Cc1cccc(C(=O)NCOC)c1 | C=Cc1[c]ccc(C(=O)NCOC)c1 + [H] | 112.4 |
| vinyl | C=CCNC(=O)c1cccc(C=C)c1 | C=CCNC(=O)c1cc[c]c(C=C)c1 + [H] | 112.4 |
| carbamoyl | C=Cc1cccc(C(=O)NCC(N)=O)c1 | C=Cc1[c]ccc(C(=O)NCC(N)=O)c1 + [H] | 112.4 |
| acetoxy | C=Cc1cccc(C(=O)NCOC(C)=O)c1 | C=Cc1[c]ccc(C(=O)NCOC(C)=O)c1 + [H] | 112.4 |
| cyano | C=Cc1cccc(C(=O)NCC#N)c1 | C=Cc1[c]ccc(C(=O)NCC#N)c1 + [H] | 112.6 |

**Deprotonation enthalpy**

| substituent | molecule | product | deprotonation enthalpy (kcal/mol) |
| --- | --- | --- | --- |
| methylsulfonyl | CS(=O)(=O)C(O)CC(F)(F)F | CS(=O)(=O)C([O-])CC(F)(F)F | 339.1 |
| methylthio | CSC(O)CC(F)(F)F | CSC([O-])CC(F)(F)F | 347.9 |
| hydroxy | OC(O)CC(F)(F)F | [O-]C(O)CC(F)(F)F | 354.0 |
| hydroxymethyl | OCC(O)CC(F)(F)F | [O-]C(CO)CC(F)(F)F | 354.4 |
| dimethylamino | CN(C)C(O)CC(F)(F)F | CN(C)C([O-])CC(F)(F)F | 360.2 |
| propargyl | C#CCC(O)CC(F)(F)F | C#CCC([O-])CC(F)(F)F | 361.1 |
| aminomethyl | NCC(O)CC(F)(F)F | NCC([O-])CC(F)(F)F | 362.9 |
| ethyl | CCC(O)CC(F)(F)F | CCC([O-])CC(F)(F)F | 365.8 |
| H | OCCC(F)(F)F | [O-]CCC(F)(F)F | 367.9 |